## Computed geometry (isolated molecules, Å, at the energy minimum)

### C(#C[C@]12NCO[C@H]1NCS2)[C@]12CCCC[C@@H]1C[C@H]1CCC[C@H]12, C18H26N2OS

Rotational constants (GHz): 0.432, 0.165, 0.146

48
C18H26N2OS
C -0.466 0.307 -0.001
C -1.421 -0.076 0.633
C -2.551 -0.531 1.424
N -3.772 0.204 1.105
C -4.536 0.098 2.319
O -3.615 0.140 3.418
C -2.353 -0.309 2.977
N -1.974 -1.525 3.641
C -2.736 -2.605 3.064
S -2.777 -2.343 1.241
C 0.713 0.752 -0.759
C 0.419 2.114 -1.393
C -0.710 1.983 -2.418
C -0.410 0.920 -3.476
C -0.089 -0.441 -2.853
C 1.043 -0.282 -1.857
C 1.508 -1.491 -1.054
C 2.372 -0.874 0.065
C 3.878 -0.831 -0.253
C 4.338 0.545 0.222
C 3.181 1.439 -0.218
C 1.938 0.629 0.175
H -3.516 1.172 0.939
H -5.237 0.921 2.425
H -5.066 -0.856 2.330
H -1.601 0.456 3.167
H -0.984 -1.679 3.493
H -2.281 -3.568 3.274
H -3.750 -2.585 3.455
H 0.157 2.844 -0.625
H 1.324 2.469 -1.891
H -0.880 2.947 -2.900
H -1.634 1.720 -1.897
H 0.448 1.244 -4.074
H -1.255 0.832 -4.159
H -0.970 -0.838 -2.342
H 0.185 -1.157 -3.631
H 1.908 0.128 -2.395
H 0.640 -2.006 -0.639
H 2.069 -2.208 -1.655
H 2.208 -1.390 1.010
H 4.425 -1.656 0.202
H 4.023 -0.900 -1.335
H 4.425 0.558 1.311
H 5.298 0.847 -0.194
H 3.232 1.567 -1.302
H 3.193 2.431 0.232
H 1.660 0.883 1.198

### C(#C[C@]12CCCC[C@H]1CCNCC2)c1ccccn1, C17H22N2

Rotational constants (GHz): 0.662, 0.203, 0.173

41
C17H22N2
C -0.577 1.538 -0.835
C 0.045 0.551 -0.517
C 0.784 -0.661 -0.137
C 0.954 -1.556 -1.382
C -0.360 -2.099 -1.923
C -1.096 -2.866 -0.831
C -1.340 -1.954 0.364
C -0.045 -1.387 0.956
C 0.766 -2.438 1.727
C 1.452 -1.866 2.962
N 2.607 -1.037 2.645
C 2.332 0.134 1.814
C 2.195 -0.254 0.346
C -1.294 2.722 -1.210
C -0.793 3.980 -0.862
C -1.500 5.110 -1.241
C -2.681 4.949 -1.953
C -3.100 3.657 -2.250
N -2.437 2.556 -1.896
H 1.490 -0.988 -2.145
H 1.597 -2.394 -1.099
H -0.984 -1.272 -2.270
H -0.165 -2.740 -2.784
H -0.498 -3.731 -0.527
H -2.045 -3.251 -1.206
H -1.973 -1.123 0.044
H -1.881 -2.484 1.151
H -0.343 -0.626 1.682
H 0.081 -3.219 2.066
H 1.509 -2.927 1.093
H 1.809 -2.684 3.589
H 0.692 -1.317 3.540
H 3.035 -0.736 3.509
H 3.191 0.797 1.916
H 1.450 0.700 2.148
H 2.531 0.569 -0.287
H 2.879 -1.087 0.177
H 0.132 4.050 -0.309
H -1.135 6.095 -0.987
H -3.267 5.798 -2.272
H -4.017 3.494 -2.803

### C(#C[C@]12CCCCC[C@@H]1NCC2)c1cccnc1, C16H20N2

Rotational constants (GHz): 0.708, 0.236, 0.207

38
C16H20N2
C 0.395 -0.572 -1.410
C 0.642 -0.235 -0.274
C 0.948 0.167 1.103
C 0.639 -0.982 2.063
C -0.846 -1.311 2.199
C -1.628 -0.247 2.975
C -2.191 0.917 2.155
C -1.259 1.546 1.110
C 0.222 1.499 1.440
N 0.962 2.527 0.707
C 2.364 2.074 0.608
C 2.408 0.643 1.175
C 0.098 -0.962 -2.752
C -0.765 -2.023 -3.034
C -1.015 -2.344 -4.358
C -0.398 -1.600 -5.356
N 0.431 -0.581 -5.110
C 0.666 -0.280 -3.835
H 1.030 -0.715 3.049
H 1.188 -1.865 1.730
H -1.286 -1.465 1.210
H -0.932 -2.263 2.726
H -2.467 -0.720 3.489
H -0.981 0.142 3.766
H -2.513 1.688 2.858
H -3.095 0.582 1.643
H -1.539 2.593 0.979
H -1.400 1.063 0.140
H 0.374 1.670 2.512
H 0.569 2.584 -0.224
H 3.016 2.736 1.177
H 2.692 2.100 -0.431
H 2.711 0.658 2.224
H 3.089 -0.009 0.633
H -1.221 -2.576 -2.225
H -1.676 -3.158 -4.617
H -0.575 -1.827 -6.399
H 1.341 0.546 -3.648